## Computed conformers (isolated molecules, atoms numbered as in the SMILES, hydrogens last, ±0.004 eV)

### CC#C/C=N\CB(O)O

{"conformer": "1", "shape": "C4-N5-C6-B7 -134°; N5-C6-B7-O8 170°; C6-B7-O8-H16 178°; C6-B7-O9-H17 1°; hydrogen bond O9-H···N5 2.21 Å", "energy_above_the_lowest_ev": 0.000}
{"conformer": "2", "shape": "C4-N5-C6-B7 133°; N5-C6-B7-O8 11°; C6-B7-O8-H16 -1°; C6-B7-O9-H17 -178°; hydrogen bond O8-H···N5 2.21 Å", "energy_above_the_lowest_ev": 0.000}
{"conformer": "3", "shape": "C4-N5-C6-B7 -129°; N5-C6-B7-O8 -12°; C6-B7-O8-H16 1°; C6-B7-O9-H17 -2°; hydrogen bond O8-H···N5 2.22 Å", "energy_above_the_lowest_ev": 0.104}
{"conformer": "4", "shape": "C4-N5-C6-B7 -87°; N5-C6-B7-O8 -122°; C6-B7-O8-H16 4°; C6-B7-O9-H17 2°", "energy_above_the_lowest_ev": 0.187}
{"conformer": "5", "shape": "C4-N5-C6-B7 -93°; N5-C6-B7-O8 -166°; C6-B7-O8-H16 -178°; C6-B7-O9-H17 179°", "energy_above_the_lowest_ev": 0.285}

### CC#C/C=N/CC(=O)OC

{"conformer": "1", "shape": "C4-N5-C6-C7 -97°; N5-C6-C7-O8 37°; C6-C7-O9-C10 -177°", "energy_above_the_lowest_ev": 0.000}
{"conformer": "2", "shape": "C4-N5-C6-C7 92°; N5-C6-C7-O8 -37°; C6-C7-O9-C10 177°", "energy_above_the_lowest_ev": 0.001}
{"conformer": "3", "shape": "C4-N5-C6-C7 100°; N5-C6-C7-O8 -45°; C6-C7-O9-C10 177°", "energy_above_the_lowest_ev": 0.002}
{"conformer": "4", "shape": "C4-N5-C6-C7 117°; N5-C6-C7-O8 133°; C6-C7-O9-C10 -179°", "energy_above_the_lowest_ev": 0.007}

### CC#C/C=N\CC(=O)OC

{"conformer": "1", "shape": "C4-N5-C6-C7 85°; N5-C6-C7-O8 -20°; C6-C7-O9-C10 178°", "energy_above_the_lowest_ev": 0.000}
{"conformer": "2", "shape": "C4-N5-C6-C7 -84°; N5-C6-C7-O8 17°; C6-C7-O9-C10 -178°", "energy_above_the_lowest_ev": 0.000}
{"conformer": "3", "shape": "C4-N5-C6-C7 -63°; N5-C6-C7-O8 154°; C6-C7-O9-C10 -180°", "energy_above_the_lowest_ev": 0.023}
{"conformer": "4", "shape": "C4-N5-C6-C7 -108°; N5-C6-C7-O8 -139°; C6-C7-O9-C10 178°", "energy_above_the_lowest_ev": 0.025}
{"conformer": "5", "shape": "C4-N5-C6-C7 -179°; N5-C6-C7-O8 1°; C6-C7-O9-C10 -180°", "energy_above_the_lowest_ev": 0.065}